**Calculated reaction enthalpies from bond strengths (isolated molecules, 298.15 K, bond dissociation enthalpies in kJ/mol, from a machine-learned potential, ±1.9 kJ/mol)**

O=C=C(CCl)CBr + hydrogen bromide, Br -> O=C=C(Br)CCl + bromomethane, CBr
Broken: C-C in O=C=C(CCl)CBr 384.9, Br-H in hydrogen bromide, Br 364.7
Formed: C-Br in O=C=C(Br)CCl 274.6, C-H in bromomethane, CBr 420.9
ΔH = 749.6 - 695.5 = 54.1 kJ/mol